**Proton affinities of CC(C)(C)CC(=O)CCc1ccccc1 (calculated, isolated molecules, 298.15 K, machine-learned potential, ±0.03 eV)**

| ion formed | atom | proton affinity (eV) |
| --- | --- | --- |
| CC(C)(C)CC(=[OH+])CCc1ccccc1 | O | 9.064 |